Calculated bond strengths of c1nnnc2cocc12 (gas phase, 298.15 K, some bonds left out, ±2 kJ/mol)

| bond | radicals formed | bond dissociation enthalpy (kJ/mol) |
| --- | --- | --- |
| C-H | [c]1occ2cnnnc12 + [H] (hydrogen atom) | 508.8 |
| C-H | [c]1occ2nnncc12 + [H] (hydrogen atom) | 502.6 |